Conformers, computed (isolated molecules, atoms numbered as in the SMILES, hydrogens last, ±0.004 eV):

O=C(Oc1ccncn1)[C@H]1CC[C@@H]2CCCS[C@@H]2CC1:

| conformer | shape | relative energy (eV) |
| --- | --- | --- |
| 1 | O1-C2-O3-C4 0°; C2-O3-C4-C5 -49°; O1-C2-C10-C11 -104°; C12 on C13 axial; C19 on C18 equatorial | 0.000 |
| 2 | O1-C2-O3-C4 13°; C2-O3-C4-C5 -111°; O1-C2-C10-C11 -102°; C12 on C13 axial; C19 on C18 equatorial | 0.004 |
| 3 | O1-C2-O3-C4 -3°; C2-O3-C4-C5 -42°; O1-C2-C10-C11 -23°; C12 on C13 axial; C19 on C18 equatorial | 0.009 |
| 4 | O1-C2-O3-C4 3°; C2-O3-C4-C5 45°; O1-C2-C10-C11 105°; C12 on C13 axial; C19 on C18 equatorial | 0.014 |
| 5 | O1-C2-O3-C4 7°; C2-O3-C4-C5 -99°; O1-C2-C10-C11 132°; C12 on C13 axial; C19 on C18 equatorial | 0.053 |

C=Cc1cc(S)nc([N+](=O)[O-])c1:

| conformer | shape | relative energy (eV) |
| --- | --- | --- |
| 1 | C1-C2-C3-C4 -178°; C4-C5-S6-H17 179°; N7-C8-N9-O10 -180° | 0.000 |
| 2 | C1-C2-C3-C4 4°; C4-C5-S6-H17 -180°; N7-C8-N9-O10 180° | 0.014 |
| 3 | C1-C2-C3-C4 180°; C4-C5-S6-H17 0°; N7-C8-N9-O10 179° | 0.055 |

C=C[C@H](NC[P@@](C)c1cncnn1)NC(=O)CNC(C)=O:

| conformer | shape | relative energy (eV) |
| --- | --- | --- |
| 1 | C1-C2-C3-N4 139°; C2-C3-N4-C5 -65°; C3-N4-C5-P6 -160°; N4-C5-P6-C7 -43°; C5-P6-C8-C9 -128° | 0.000 |
| 2 | C1-C2-C3-N4 133°; C2-C3-N4-C5 -53°; C3-N4-C5-P6 -58°; N4-C5-P6-C7 179°; C5-P6-C8-C9 -138° | 0.133 |
| 3 | C1-C2-C3-N4 -9°; C2-C3-N4-C5 178°; C3-N4-C5-P6 -175°; N4-C5-P6-C7 79°; C5-P6-C8-C9 112° | 0.140 |
| 4 | C1-C2-C3-N4 9°; C2-C3-N4-C5 169°; C3-N4-C5-P6 179°; N4-C5-P6-C7 -48°; C5-P6-C8-C9 73° | 0.196 |

CCOc1ncc(C(=O)O)nn1:

| conformer | shape | relative energy (eV) |
| --- | --- | --- |
| 1 | C1-C2-O3-C4 -179°; C2-O3-C4-N5 180°; C6-C7-C8-O9 0°; C7-C8-O10-H19 0°; hydrogen bond O10-H···N11 2.04 Å | 0.000 |
| 2 | C1-C2-O3-C4 -81°; C2-O3-C4-N5 179°; C6-C7-C8-O9 0°; C7-C8-O10-H19 0°; hydrogen bond O10-H···N11 2.04 Å | 0.020 |
| 3 | C1-C2-O3-C4 180°; C2-O3-C4-N5 0°; C6-C7-C8-O9 0°; C7-C8-O10-H19 0°; hydrogen bond O10-H···N11 2.04 Å | 0.028 |
| 4 | C1-C2-O3-C4 -81°; C2-O3-C4-N5 -2°; C6-C7-C8-O9 0°; C7-C8-O10-H19 0°; hydrogen bond O10-H···N11 2.04 Å | 0.046 |

CC#C/C=C\C[Si](C)(C)C:

| conformer | shape | relative energy (eV) |
| --- | --- | --- |
| 1 | C4-C5-C6-Si7 -96°; C5-C6-Si7-C8 65° | 0.000 |
| 2 | C4-C5-C6-Si7 -97°; C5-C6-Si7-C8 -175° | 0.000 |
| 3 | C4-C5-C6-Si7 -96°; C5-C6-Si7-C8 -57° | 0.000 |
| 4 | C4-C5-C6-Si7 96°; C5-C6-Si7-C8 177° | 0.001 |